**Reaction energies (calculated, gas phase, 298.15 K, from a machine-learned potential, ±0.6 kcal/mol)**

| reaction | type | reaction enthalpy (kcal/mol) | ΔG (kcal/mol) |
| --- | --- | --- | --- |
| NC(=O)C(N)C(=O)OC=O + [H][H] (hydrogen) → NC(=O)C(N)C(=O)OCO | reverse of the loss of hydrogen from the alcohol | -15.4 | -6.2 |